Reaction energies, calculated (isolated molecules, 298.15 K, ±0.6 kcal/mol):

{"reaction": "Nc1nc(C(F)(F)F)c[nH]1 + nitric acid, O[N+](=O)[O-] → Nc1nc(C(F)(F)F)c([N+](=O)[O-])[nH]1 + water, O", "type": "nitration of the aromatic ring with nitric acid", "reaction_enthalpy_kcal_per_mol": -23.5, "delta_g_kcal_per_mol": -21.7}
{"reaction": "Nc1nc(C(F)(F)F)c[nH]1 + chlorine, ClCl → Nc1nc(C(F)(F)F)c(Cl)[nH]1 + hydrogen chloride, Cl", "type": "chlorination of the aromatic ring", "reaction_enthalpy_kcal_per_mol": -22.9, "delta_g_kcal_per_mol": -22.4}
{"reaction": "Nc1nc(C=O)c[nH]1 + hydrogen peroxide, OO → Nc1nc(C(=O)O)c[nH]1 + water, O", "type": "oxidation of the C(=O)-H group with hydrogen peroxide", "reaction_enthalpy_kcal_per_mol": -87.4, "delta_g_kcal_per_mol": -85.8}
{"reaction": "Nc1nc(C=O)c[nH]1 + methanol, CO → COC(O)c1c[nH]c(N)n1", "type": "addition of methanol to the carbonyl group", "reaction_enthalpy_kcal_per_mol": -8.0, "delta_g_kcal_per_mol": 4.6}
{"reaction": "Nc1nc(Cc2ccccc2)c[nH]1 + nitric acid, O[N+](=O)[O-] → Nc1nc(Cc2cccc([N+](=O)[O-])c2)c[nH]1 + water, O", "type": "nitration of the aromatic ring with nitric acid", "reaction_enthalpy_kcal_per_mol": -31.1, "delta_g_kcal_per_mol": -29.4}
{"reaction": "Nc1nc(Cc2ccccc2)c[nH]1 + chlorine, ClCl → Nc1nc(C(Cl)c2ccccc2)c[nH]1 + hydrogen chloride, Cl", "type": "chlorination of a saturated carbon", "reaction_enthalpy_kcal_per_mol": -28.2, "delta_g_kcal_per_mol": -27.5}
{"reaction": "Nc1nc(F)c[nH]1 + nitric acid, O[N+](=O)[O-] → Nc1nc(F)c([N+](=O)[O-])[nH]1 + water, O", "type": "nitration of the aromatic ring with nitric acid", "reaction_enthalpy_kcal_per_mol": -28.0, "delta_g_kcal_per_mol": -26.5}
{"reaction": "Nc1nc(F)c[nH]1 + chlorine, ClCl → Nc1nc(F)c(Cl)[nH]1 + hydrogen chloride, Cl", "type": "chlorination of the aromatic ring", "reaction_enthalpy_kcal_per_mol": -24.3, "delta_g_kcal_per_mol": -24.1}
{"reaction": "Nc1nc(S)c[nH]1 + nitric acid, O[N+](=O)[O-] → Nc1nc(S)c([N+](=O)[O-])[nH]1 + water, O", "type": "nitration of the aromatic ring with nitric acid", "reaction_enthalpy_kcal_per_mol": -32.5, "delta_g_kcal_per_mol": -30.4}
{"reaction": "Nc1nc(S)c[nH]1 + chlorine, ClCl → Nc1nc(S)c(Cl)[nH]1 + hydrogen chloride, Cl", "type": "chlorination of the aromatic ring", "reaction_enthalpy_kcal_per_mol": -25.6, "delta_g_kcal_per_mol": -25.3}
{"reaction": "Nc1ncc[nH]1 + chlorine, ClCl → Nc1nc(Cl)c[nH]1 + hydrogen chloride, Cl", "type": "chlorination of the aromatic ring", "reaction_enthalpy_kcal_per_mol": -27.9, "delta_g_kcal_per_mol": -27.5}
{"reaction": "Nc1ncc[nH]1 + chlorine, ClCl → Nc1ncc(Cl)[nH]1 + hydrogen chloride, Cl", "type": "chlorination of the aromatic ring", "reaction_enthalpy_kcal_per_mol": -26.0, "delta_g_kcal_per_mol": -25.7}
{"reaction": "O=C(O)c1c[nH]c(-c2ccccc2)n1 + chlorine, ClCl → O=C(O)c1nc(-c2ccccc2)[nH]c1Cl + hydrogen chloride, Cl", "type": "chlorination of the aromatic ring", "reaction_enthalpy_kcal_per_mol": -24.3, "delta_g_kcal_per_mol": -23.8}
{"reaction": "O=C(O)c1c[nH]c(-c2ccccc2)n1 + methylamine, CN → CNC(=O)c1c[nH]c(-c2ccccc2)n1 + water, O", "type": "condensation of the acid with methylamine", "reaction_enthalpy_kcal_per_mol": -9.4, "delta_g_kcal_per_mol": -9.1}
{"reaction": "O=C(O)c1c[nH]c(F)n1 → Fc1ncc[nH]1 + carbon dioxide, O=C=O", "type": "loss of carbon dioxide", "reaction_enthalpy_kcal_per_mol": -3.7, "delta_g_kcal_per_mol": -14.6}
{"reaction": "O=C(O)c1c[nH]c(F)n1 + methane, C → Cc1c[nH]c(F)n1 + formic acid, O=CO", "type": "exchange of groups with methane", "reaction_enthalpy_kcal_per_mol": 8.4, "delta_g_kcal_per_mol": 5.9}